## Isomers of C11H16O, calculated (isolated molecules, 298.15 K, ±0.01 eV)

| isomer | relative enthalpy (eV) |
| --- | --- |
| CC(C)[C@H]1CC[C@@H]1c1ccco1 | 0.000 |
| CC(C)[C@H]1CC[C@H]1c1ccco1 | 0.070 |